**Conformers, calculated (gas phase, atoms numbered as in the SMILES, hydrogens last, from a machine-learned potential, ±0.4 kJ/mol)**

**O[C@]1(CNC2CCCC2)CC[C@H](F)[C@H](/N=C\c2cnccn2)O1**

conformer	shape	energy above the lowest (kJ/mol)
1	H24-O1-C2-C3 -157°; O1-C2-C3-N4 47°; C2-C3-N4-C5 70°; C3-N4-C5-C6 68°; C12-C14-N15-C16 110°; O1 on C2 axial; C3 on C2 equatorial; F13 on C12 equatorial; N15 on C14 axial; hydrogen bond O1-H···N15 1.92 Å	0.0
2	H24-O1-C2-C3 -37°; O1-C2-C3-N4 55°; C2-C3-N4-C5 -169°; C3-N4-C5-C6 -169°; C12-C14-N15-C16 -172°; hydrogen bond O1-H···N4 2.10 Å	13.5
3	H24-O1-C2-C3 -68°; O1-C2-C3-N4 -63°; C2-C3-N4-C5 179°; C3-N4-C5-C6 -63°; C12-C14-N15-C16 -112°; O1 on C2 equatorial; C3 on C2 axial; F13 on C12 axial; N15 on C14 equatorial	17.7
4	H24-O1-C2-C3 20°; O1-C2-C3-N4 -36°; C2-C3-N4-C5 -94°; C3-N4-C5-C6 180°; C12-C14-N15-C16 -161°; O1 on C2 axial; C3 on C2 equatorial; F13 on C12 equatorial; N15 on C14 axial; hydrogen bond O1-H···N4 1.96 Å	19.5
5	H24-O1-C2-C3 -166°; O1-C2-C3-N4 -173°; C2-C3-N4-C5 -160°; C3-N4-C5-C6 -61°; C12-C14-N15-C16 -112°; O1 on C2 equatorial; C3 on C2 axial; F13 on C12 axial; N15 on C14 equatorial	21.6

**O[C@]1(CNC2CCCC2)CC[C@H](F)[C@@H](/N=C\c2cnccn2)O1**

conformer	shape	energy above the lowest (kJ/mol)
1	H24-O1-C2-C3 -30°; O1-C2-C3-N4 45°; C2-C3-N4-C5 -170°; C3-N4-C5-C6 68°; C12-C14-N15-C16 122°; O1 on C2 axial; C3 on C2 equatorial; F13 on C12 equatorial; N15 on C14 equatorial; hydrogen bond O1-H···N4 2.03 Å	0.0
2	H24-O1-C2-C3 -38°; O1-C2-C3-N4 54°; C2-C3-N4-C5 -170°; C3-N4-C5-C6 179°; C12-C14-N15-C16 -114°; hydrogen bond O1-H···N4 2.14 Å	10.5
3	H24-O1-C2-C3 -40°; O1-C2-C3-N4 57°; C2-C3-N4-C5 -176°; C3-N4-C5-C6 72°; C12-C14-N15-C16 -89°; hydrogen bond O1-H···N4 2.20 Å	14.1
4	H24-O1-C2-C3 -107°; O1-C2-C3-N4 51°; C2-C3-N4-C5 69°; C3-N4-C5-C6 59°; C12-C14-N15-C16 167°; hydrogen bond O1-H···N22 1.95 Å	22.4
5	H24-O1-C2-C3 164°; O1-C2-C3-N4 63°; C2-C3-N4-C5 -68°; C3-N4-C5-C6 -168°; C12-C14-N15-C16 180°	29.2

**O[C@]1(CNC2CCCC2)CC[C@@H](F)[C@H](/N=C/c2cnccn2)O1**

conformer	shape	energy above the lowest (kJ/mol)
1	H24-O1-C2-C3 -38°; O1-C2-C3-N4 49°; C2-C3-N4-C5 93°; C3-N4-C5-C6 -178°; C12-C14-N15-C16 -125°; O1 on C2 equatorial; C3 on C2 axial; F13 on C12 equatorial; N15 on C14 equatorial; hydrogen bond O1-H···N4 2.08 Å	0.0
2	H24-O1-C2-C3 -36°; O1-C2-C3-N4 52°; C2-C3-N4-C5 -168°; C3-N4-C5-C6 -63°; C12-C14-N15-C16 -137°; hydrogen bond O1-H···N4 2.09 Å	4.1
3	H24-O1-C2-C3 -39°; O1-C2-C3-N4 55°; C2-C3-N4-C5 -170°; C3-N4-C5-C6 -46°; C12-C14-N15-C16 104°; O1 on C2 equatorial; C3 on C2 axial; F13 on C12 equatorial; N15 on C14 equatorial; hydrogen bond O1-H···N4 2.13 Å	10.2
4	H24-O1-C2-C3 -175°; O1-C2-C3-N4 -58°; C2-C3-N4-C5 -179°; C3-N4-C5-C6 -60°; C12-C14-N15-C16 113°; hydrogen bond O1-H···N15 2.19 Å	10.7
5	H24-O1-C2-C3 -34°; O1-C2-C3-N4 46°; C2-C3-N4-C5 88°; C3-N4-C5-C6 -115°; C12-C14-N15-C16 -136°; hydrogen bond O1-H···N4 2.06 Å	12.7

**O[C@]1(Cc2cnno2)CCCC[C@@H]1F**

conformer	shape	energy above the lowest (kJ/mol)
1	H15-O1-C2-C3 -70°; O1-C2-C3-C4 178°; C2-C3-C4-C5 -98°; O1 on C2 axial; C3 on C2 equatorial; F14 on C13 equatorial	0.0
2	H15-O1-C2-C3 -72°; O1-C2-C3-C4 -63°; C2-C3-C4-C5 58°; O1 on C2 axial; C3 on C2 equatorial; F14 on C13 equatorial	1.6
3	H15-O1-C2-C3 -63°; O1-C2-C3-C4 -53°; C2-C3-C4-C5 -93°; O1 on C2 axial; C3 on C2 equatorial; F14 on C13 equatorial	4.4
4	H15-O1-C2-C3 52°; O1-C2-C3-C4 -69°; C2-C3-C4-C5 -120°; O1 on C2 axial; C3 on C2 equatorial; F14 on C13 equatorial	7.2
5	H15-O1-C2-C3 67°; O1-C2-C3-C4 175°; C2-C3-C4-C5 -96°; O1 on C2 axial; C3 on C2 equatorial; F14 on C13 equatorial	10.9

**O[C@]1(Cl)C[C@H](OC(F)(F)F)CCc2ccccc21**

conformer	shape	energy above the lowest (kJ/mol)
1	H19-O1-C2-Cl3 61°; C4-C5-O6-C7 109°; C5-O6-C7-F8 61°	0.0
2	H19-O1-C2-Cl3 61°; C4-C5-O6-C7 169°; C5-O6-C7-F8 -159°	5.5
3	H19-O1-C2-Cl3 61°; C4-C5-O6-C7 106°; C5-O6-C7-F8 62°	9.9
4	H19-O1-C2-Cl3 62°; C4-C5-O6-C7 -86°; C5-O6-C7-F8 45°	12.5
5	H19-O1-C2-Cl3 -69°; C4-C5-O6-C7 129°; C5-O6-C7-F8 -63°	17.6

**O[C@]1(/N=N/c2ccccc2)CCNC1**

conformer	shape	energy above the lowest (kJ/mol)
1	H15-O1-C2-N3 -10°; O1-C2-N3-N4 6°; N3-N4-C5-C6 1°; hydrogen bond O1-H···N4 1.92 Å	0.0
2	H15-O1-C2-N3 15°; O1-C2-N3-N4 -9°; N3-N4-C5-C6 1°; hydrogen bond O1-H···N4 1.92 Å	5.5
3	H15-O1-C2-N3 -41°; O1-C2-N3-N4 -165°; N3-N4-C5-C6 -6°	12.4
4	H15-O1-C2-N3 54°; O1-C2-N3-N4 177°; N3-N4-C5-C6 -175°	15.5